# Interaction energies (computed, gas phase, molecules kept rigid in the shapes that they have in contact, zero with the same shapes far apart, ±0.1 kcal/mol)

## NC=O and ClCl, O···Cl

| distance (Å) | interaction energy (kcal/mol) |
| --- | --- |
| 2.24 | -1.8 |
| 2.44 | -4.4 |
| 2.64 | -5.0 |
| 2.84 | -4.6 |
| 3.04 | -4.0 |
| 3.34 | -2.9 |
| 3.64 | -2.1 |
| 4.14 | -1.1 |
| 4.64 | -0.6 |
| 5.64 | -0.2 |
| 6.64 | 0.0 |
| 8.64 | 0.0 |

## CC[C@@H](Cl)C=O and O=c1cccc[nH]1, O···H

| distance (Å) | interaction energy (kcal/mol) |
| --- | --- |
| 1.52 | -4.9 |
| 1.72 | -10.2 |
| 1.92 | -11.4 |
| 2.12 | -10.8 |
| 2.32 | -9.5 |
| 2.62 | -7.4 |
| 2.92 | -5.7 |
| 3.42 | -3.6 |
| 3.92 | -2.4 |
| 4.92 | -1.2 |
| 5.92 | -0.6 |
| 7.92 | -0.3 |

## C[S@@](=O)C=S and Nc1ccccc1, S···C

| distance (Å) | interaction energy (kcal/mol) |
| --- | --- |
| 2.79 | -4.9 |
| 2.99 | -9.5 |
| 3.19 | -10.6 |
| 3.39 | -10.0 |
| 3.59 | -8.7 |
| 3.89 | -6.7 |
| 4.19 | -5.0 |
| 4.69 | -3.0 |
| 5.19 | -1.8 |
| 6.19 | -0.7 |
| 7.19 | -0.3 |
| 9.19 | -0.1 |